## Computed enthalpies of isomers (isolated molecules, 298.15 K)

### C13H16Cl2 (±3 kJ/mol)

isomer	enthalpy above the lowest of these (kJ/mol)
Clc1ccc(CC[C@@H](Cl)C2CCC2)cc1	90
ClC[C@H]1CC[C@H](c2ccc(Cl)cc2)CC1	0

### C5H8O4S2 (±2 kJ/mol)

isomer	enthalpy above the lowest of these (kJ/mol)
CS(=O)(=O)C=C=CS(C)(=O)=O	225
C[S@@](=O)C(=C=O)CS(C)(=O)=O	169
CS(=O)(=O)C1=CCCS1(=O)=O	121
CS(=O)(=O)[C@@H](O)/C=C/C(=O)S	65
CC(=O)OC(=S)CS(C)(=O)=O	34
CS(=O)(=O)[C@@H]1C(=O)OC[C@H]1S	0

### C5H8N2O (±0.8 kJ/mol)

isomer	enthalpy above the lowest of these (kJ/mol)
COC/N=C\CC#N	18
COC/N=C/CC#N	0